## Computed enthalpies of homolysis of CC(CCF)C(=O)O (isolated molecules, 298.15 K, ±0.02 eV)

bond: radicals formed, enthalpy of homolysis (eV)
C-F: [CH2]CC(C)C(=O)O + [F], 4.930
O-H: CC(CCF)C([O])=O + [H], 4.770
C-O: CC([C]=O)CCF + [OH], 4.753
C-H: [CH2]C(CCF)C(=O)O + [H], 4.436
C-H: CC([CH]CF)C(=O)O + [H], 4.380
C-H: CC(C[CH]F)C(=O)O + [H], 4.327
C-C: [CH2]C(C)C(=O)O + [CH2]F, 4.031
C-C: C[CH]CCF + O=[C]O, 3.979
C-H: C[C](CCF)C(=O)O + [H], 3.924
C-C: [CH3] + O=C(O)[CH]CCF, 3.632
C-C: C[CH]C(=O)O + [CH2]CF, 3.609